# Electron affinities of radicals (computed, gas phase, 298.15 K, ±0.02 eV)

radical	anion	electron affinity (eV)
COC([O])(CBr)c1ccccc1	COC([O-])(CBr)c1ccccc1	3.193